**Computed electron affinities of radicals (gas phase, 298.15 K, ±0.6 kcal/mol)**

radical,anion,electron affinity (kcal/mol)
[NH]Cc1cccc(C(=O)OCBr)c1,[NH-]Cc1cccc(C(=O)OCBr)c1,30.8
[NH]Cc1cccc(C(=O)OCC(=O)O)c1,[NH-]Cc1cccc(C(=O)OCC(=O)O)c1,31.0
[NH]c1cccc(C(=O)OCN)c1,[NH-]c1cccc(C(=O)OCN)c1,43.3
NCc1cccc(C(=O)O[CH]C(=O)O)c1,NCc1cccc(C(=O)O[CH-]C(=O)O)c1,46.8
NCc1cccc(C(=O)OCC([O])=O)c1,NCc1cccc(C(=O)OCC(=O)[O-])c1,89.6